Electron affinities of radicals (calculated, isolated molecules, 298.15 K, from a machine-learned potential, ±0.5 kcal/mol)

| radical | anion | electron affinity (kcal/mol) |
| --- | --- | --- |
| C#CCOC(=O)[CH]S | C#CCOC(=O)[CH-]S | 42.8 |
| C=CC[CH]S(=O)(=O)O | C=CC[CH-]S(=O)(=O)O | 51.6 |
| C#CCOC(=O)C[S] | C#CCOC(=O)C[S-] | 58.7 |
| N=C([O])CBr | N=C([O-])CBr | 75.1 |
| [C]#CCOC(=O)CS | [C-]#CCOC(=O)CS | 80.1 |
| C=CCCS([O])(=O)=O | C=CCCS(=O)(=O)[O-] | 105.4 |